Calculated tautomeric equilibria (gas phase, 298.15 K, ±2 kJ/mol)

{"tautomer_a": "N#CCOC(O)C(N)=C1CC1", "tautomer_b": "N#CCOC(=O)C(N)C1CC1", "delta_h_a_to_b_kj_per_mol": -117.6, "delta_g_a_to_b_kj_per_mol": -117.0, "b_at_equilibrium": ">99"}
{"tautomer_a": "N#CCOC(O)C(=N)C1CC1", "tautomer_b": "N#CCOC(=O)C(N)C1CC1", "delta_h_a_to_b_kj_per_mol": -59.3, "delta_g_a_to_b_kj_per_mol": -60.5, "b_at_equilibrium": ">99"}
{"tautomer_a": "N#CCOC(O)=C(N)C1CC1", "tautomer_b": "N#CCOC(=O)C(N)C1CC1", "delta_h_a_to_b_kj_per_mol": -87.6, "delta_g_a_to_b_kj_per_mol": -88.5, "b_at_equilibrium": ">99"}